Computed electron affinities of radicals (gas phase, 298.15 K, ±0.5 kcal/mol)

radical: anion; electron affinity (kcal/mol)
N#C[CH]C=Cc1cccc(Cl)c1: N#C[CH-]C=Cc1cccc(Cl)c1; 51.8